**Enthalpies of isomers, computed (isolated molecules, 298.15 K)**

C7H12O2 (±0.008 eV):

isomer	relative enthalpy (eV)
CC[C@H]1CO[C@H](C=O)C1	0.000
CC[C@H]1CO[C@@H](C=O)C1	0.009

C9H14BNO4 (±0.03 eV):

isomer	relative enthalpy (eV)
CO[C@](O)(CB(O)O)c1ccc(N)cc1	0.000
COc1ccc([C@](N)(O)CB(O)O)cc1	0.163

C3H9NO2S (±0.007 eV):

isomer	relative enthalpy (eV)
C[S@](=O)C[C@@H](N)O	0.000
C[S@](=O)C[C@H](N)O	0.010

C11H12O2S (±0.01 eV):

isomer	relative enthalpy (eV)
C=C/C=C(\COC)C(=O)c1cccs1	0.000
C=C/C=C(/COC)C(=O)c1cccs1	0.024